Conformers of O=C(N[C@@H]1CCN[C@H]2CNN[C@@H]21)c1nnn[nH]1 (calculated, isolated molecules, atoms numbered as in the SMILES, hydrogens last, ±0.1 kcal/mol):

conformer: shape, relative energy (kcal/mol)
1: O1-C2-N3-C4 8°; C2-N3-C4-C5 -66°; O1-C2-C13-N14 179°; N3 on C4 axial; C9 on C8 equatorial; N11 on C12 equatorial, 0.00
2: O1-C2-N3-C4 13°; C2-N3-C4-C5 -148°; O1-C2-C13-N14 -179°; N3 on C4 axial; C9 on C8 equatorial; N11 on C12 equatorial, 1.40
3: O1-C2-N3-C4 -3°; C2-N3-C4-C5 -127°; O1-C2-C13-N14 178°; N3 on C4 axial; C9 on C8 equatorial; N11 on C12 equatorial, 3.09
4: O1-C2-N3-C4 6°; C2-N3-C4-C5 -61°; O1-C2-C13-N14 -180°, 4.10